**Bond strengths of C=C=COC(F)(F)F (computed, isolated molecules, 298.15 K, machine-learned potential, ±0.5 kcal/mol)**

bond: radicals formed | bond dissociation enthalpy (kcal/mol)
C-O: C=C=C[O] + F[C](F)F | 78.8
C-O: [CH]=C=C + [O]C(F)(F)F | 83.3
C-H: [CH]=C=COC(F)(F)F + hydrogen atom, [H] | 88.7
C-H: C=C=[C]OC(F)(F)F + hydrogen atom, [H] | 99.6
C-F: C=C=CO[C](F)F + fluorine atom, [F] | 127.4